# Geometry, calculated (isolated molecules, Å, at the energy minimum)

## C[C@H](CC#N)[C@H]1CCC[C@H]2C[C@H](CC(N)=O)O[C@@H]2C1, C15H24N2O2

43
C[C@H](CC#N)[C@H]1CCC[C@H]2C[C@H](CC(N)=O)O[C@@H]2C1
C -3.3772 1.2598 -0.8618
C -2.7055 -0.1108 -0.8662
C -3.7941 -1.1921 -0.9934
C -4.6460 -1.2494 0.1962
N -5.2904 -1.2743 1.1561
C -1.7975 -0.3337 0.3593
C -1.3628 -1.8078 0.4598
C -0.1827 -2.1259 1.3863
C 1.1802 -2.0337 0.6982
C 1.5995 -0.6132 0.3744
C 2.8576 -0.4666 -0.4800
C 2.6619 0.8911 -1.1845
C 3.6382 1.9819 -0.7636
C 3.7299 2.1452 0.7400
N 2.6561 2.7579 1.3128
O 4.6956 1.7718 1.3804
O 1.3298 1.3254 -0.8667
C 0.5867 0.1880 -0.4303
C -0.6189 0.6535 0.3615
H -2.6574 2.0722 -0.9123
H -3.9732 1.3890 0.0429
H -4.0429 1.3622 -1.7190
H -2.0889 -0.2012 -1.7670
H -4.4270 -0.9735 -1.8534
H -3.3646 -2.1797 -1.1486
H -2.4025 -0.1120 1.2445
H -1.1174 -2.1833 -0.5402
H -2.2262 -2.3839 0.7956
H -0.3074 -3.1433 1.7587
H -0.2043 -1.4763 2.2659
H 1.9427 -2.4902 1.3321
H 1.1481 -2.6225 -0.2246
H 1.7450 -0.0679 1.3126
H 2.9055 -1.2714 -1.2149
H 3.7716 -0.4898 0.1112
H 2.7316 0.7722 -2.2688
H 3.3261 2.9209 -1.2222
H 4.6341 1.7297 -1.1209
H 2.6177 2.7527 2.3169
H 1.7923 2.7620 0.7974
H 0.2735 -0.3886 -1.3140
H -0.2982 0.8417 1.3885
H -0.9387 1.6139 -0.0389

Rotational constants (GHz): 0.814, 0.184, 0.171

## C[C@H](CC#N)[C@H]1CCC[C@H]2C[C@@H](CC(N)=O)O[C@H]2C1, C15H24N2O2

43
C[C@H](CC#N)[C@H]1CCC[C@H]2C[C@@H](CC(N)=O)O[C@H]2C1
C 3.0421 -1.8566 1.4903
C 2.8369 -1.5325 0.0150
C 3.6784 -0.2960 -0.3387
C 3.5314 0.1065 -1.7371
N 3.3845 0.4062 -2.8443
C 1.3576 -1.3693 -0.3744
C 0.6211 -2.7028 -0.2485
C -0.7485 -2.7478 -0.9176
C -1.7716 -1.7454 -0.3862
C -1.6092 -0.3226 -0.9114
C -2.7964 0.5717 -0.5117
C -2.1539 1.9066 -0.1781
C -2.9437 2.7708 0.7814
C -2.3850 4.1626 1.0242
N -1.0396 4.2276 1.1757
O -3.1075 5.1395 1.1005
O -0.9149 1.5236 0.4205
C -0.3825 0.4782 -0.3968
C 0.6555 -0.2599 0.4193
H 2.6520 -1.0599 2.1250
H 4.1020 -1.9737 1.7159
H 2.5411 -2.7826 1.7644
H 3.2287 -2.3626 -0.5797
H 4.7321 -0.5020 -0.1505
H 3.4051 0.5530 0.2891
H 1.3469 -1.0895 -1.4348
H 0.5019 -2.9479 0.8108
H 1.2423 -3.4903 -0.6842
H -0.6310 -2.5966 -1.9951
H -1.1488 -3.7555 -0.7917
H -1.7667 -1.7416 0.7081
H -2.7688 -2.0813 -0.6806
H -1.5445 -0.3779 -2.0000
H -3.5519 0.6491 -1.2915
H -3.2714 0.1755 0.3888
H -1.9419 2.4650 -1.1002
H -3.0085 2.2513 1.7403
H -3.9554 2.9069 0.4044
H -0.4735 3.4066 1.0477
H -0.6238 5.1301 1.3108
H 0.1175 0.9395 -1.2578
H 0.1907 -0.6675 1.3192
H 1.3710 0.4916 0.7595

Rotational constants (GHz): 0.543, 0.202, 0.172

## C[C@H](CC#N)[C@H]1CCC[C@H]2C[C@@H](CC(N)=O)O[C@@H]2C1, C15H24N2O2

43
C[C@H](CC#N)[C@H]1CCC[C@H]2C[C@@H](CC(N)=O)O[C@@H]2C1
C -0.0137 2.0439 -3.3189
C -0.3957 2.6121 -1.9567
C 0.7042 3.5804 -1.4965
C 0.4124 4.1793 -0.1945
N 0.1558 4.6247 0.8414
C -0.6999 1.5370 -0.8979
C -1.8599 0.6371 -1.3543
C -2.7389 0.1385 -0.2045
C -2.1256 -0.9376 0.6866
C -0.7541 -0.5977 1.2501
C -0.2034 -1.6471 2.2105
C 1.2906 -1.3850 2.1530
C 2.1908 -2.5474 2.5411
C 1.8787 -3.8451 1.8209
N 2.0202 -3.7922 0.4703
O 1.5515 -4.8581 2.4117
O 1.5471 -1.0095 0.7902
C 0.3287 -0.5638 0.1712
C 0.5725 0.7883 -0.4729
H 0.9104 1.4679 -3.2687
H 0.1381 2.8477 -4.0392
H -0.7953 1.3934 -3.7066
H -1.3116 3.1976 -2.0785
H 1.6626 3.0641 -1.4262
H 0.8227 4.3825 -2.2250
H -1.0637 2.0774 -0.0185
H -2.4971 1.2224 -2.0224
H -1.4944 -0.2054 -1.9481
H -3.0128 1.0009 0.4101
H -3.6710 -0.2526 -0.6171
H -2.0343 -1.8710 0.1218
H -2.8116 -1.1421 1.5115
H -0.7855 0.3720 1.7588
H -0.6034 -1.5604 3.2191
H -0.4265 -2.6502 1.8373
H 1.5396 -0.5330 2.7949
H 3.2264 -2.2663 2.3432
H 2.0863 -2.7429 3.6061
H 1.7380 -4.5975 -0.0583
H 2.0906 -2.8905 0.0302
H 0.0704 -1.3006 -0.5986
H 1.2365 0.6357 -1.3268
H 1.1242 1.3932 0.2504

Rotational constants (GHz): 0.661, 0.189, 0.181

## C[C@H](C#N)C[C@H]1CO1, C6H9NO

17
C[C@H](C#N)C[C@H]1CO1
C -0.4545 -0.3761 -1.8361
C 0.8435 -0.2939 -1.0316
C 1.3006 -1.6392 -0.6595
N 1.6440 -2.6967 -0.3409
C 0.7136 0.5761 0.2273
C -0.3208 0.0755 1.1911
C -1.0307 0.9921 2.0785
O -1.6745 0.4578 0.9187
H -1.2506 -0.8212 -1.2447
H -0.7673 0.6260 -2.1223
H -0.3101 -0.9711 -2.7350
H 1.6255 0.1363 -1.6597
H 1.6792 0.6206 0.7345
H 0.4456 1.5884 -0.0783
H -0.2171 -0.9571 1.5091
H -1.4179 0.6317 3.0221
H -0.8085 2.0508 2.0268

Rotational constants (GHz): 3.595, 1.337, 1.174